Geometry (calculated, gas phase, Å, at the energy minimum)

19
C5H6BF3O4
H 0.153 -0.196 2.557
B 0.462 -2.082 1.495
O -1.541 -0.714 1.463
C -0.126 -0.600 1.575
F -0.855 1.149 -3.314
F 0.358 2.925 -3.468
C -0.166 0.793 -0.507
C -0.324 2.169 -2.631
C 0.490 0.269 0.535
H 2.072 -3.160 1.520
H -1.286 -2.842 1.323
O -0.371 -3.138 1.359
H -1.939 0.147 1.602
F -1.338 2.891 -2.136
C 0.551 1.634 -1.478
O 1.806 -2.240 1.572
H -1.219 0.609 -0.665
O 1.720 1.926 -1.438
H 1.552 0.463 0.635

Structure: O=C(/C=C/[C@@H](O)B(O)O)C(F)(F)F

9
C2H4OS2
O 0.661 0.305 1.567
S -1.726 -0.942 -0.359
S 0.708 1.944 -0.472
H -1.998 0.129 -1.113
C 0.501 0.505 0.258
H 0.489 -1.618 0.071
H 0.882 1.160 1.961
C 0.078 -0.749 -0.440
H 0.404 -0.734 -1.474

Structure: OC(=S)CS

40
C13H19FN4O2S
H -1.923 0.230 1.633
C -0.281 -1.481 3.085
H 4.255 1.319 -1.292
H -1.307 -1.786 3.309
H -0.707 -3.110 0.063
C 0.190 -2.295 1.877
H -0.728 2.572 2.681
C -0.240 0.041 2.957
O 0.858 1.424 -2.649
C 0.123 2.579 0.662
H -0.969 1.638 -0.946
C 1.055 1.462 -1.452
C -0.772 -2.219 0.689
H 0.926 0.002 0.753
H -0.722 0.470 3.838
C -0.028 1.500 -0.412
C -0.098 0.225 0.440
N -2.171 -2.308 -3.431
N -0.855 -1.208 -4.785
H -1.907 2.513 1.379
C 3.345 1.346 -1.879
H 0.800 0.386 2.975
C -0.925 2.158 1.693
H 0.317 -1.762 3.955
N -0.919 -0.559 -3.620
N -1.621 -2.247 -4.667
C -0.570 -1.041 -0.252
H 0.247 -3.340 2.185
S -2.166 -0.774 -1.179
H -0.355 0.267 -3.429
H 3.228 0.433 -2.455
H -1.796 -2.186 1.066
F 0.419 -1.374 -1.169
H -0.034 3.584 0.274
O 2.277 1.462 -0.925
C -0.900 0.612 1.703
H 1.126 2.530 1.085
C -1.716 -1.249 -2.789
H 1.202 -2.015 1.578
H 3.341 2.199 -2.550

Structure: COC(=O)[C@@H]1CC[C@@H]2CCCC[C@@](F)(Sc3nnn[nH]3)[C@H]21

40
C13H19FN4O2S
H 1.274 2.519 -2.531
C 0.217 2.387 -2.279
H 2.237 0.002 -0.622
H 0.037 1.901 1.871
F 0.733 -1.891 -0.961
C -1.569 -1.012 3.315
H -2.039 -0.276 3.957
N -1.626 -3.213 -0.180
H 1.434 -0.163 -2.769
S -1.429 -0.498 -0.387
H 2.093 2.156 -0.327
C 0.054 2.459 -0.761
N -2.770 -2.415 -1.826
H -0.211 1.183 -3.997
C -0.312 1.107 -2.914
O 0.151 -2.315 1.852
C 0.376 -0.184 -2.493
C -1.952 -2.093 -0.844
H -0.938 2.104 -0.471
H 1.774 0.740 3.198
C 1.908 0.866 2.127
H -1.381 1.021 -2.710
H -0.313 3.227 -2.732
C 0.316 -0.566 -1.020
H 2.966 1.058 1.939
H -0.081 -1.017 -3.032
H 0.097 3.507 -0.453
H -2.255 -1.330 2.532
H 2.278 -1.127 1.294
C 0.328 -1.121 1.962
C 1.490 -0.378 1.329
C 1.070 1.988 1.530
H 1.432 2.980 1.794
O -0.444 -0.348 2.729
C 1.144 1.739 0.023
N -2.923 -3.760 -1.744
H -1.244 -1.877 3.886
C 1.285 0.190 -0.119
H -0.979 -3.303 0.597
N -2.230 -4.248 -0.761

Structure: COC(=O)[C@@H]1CC[C@@H]2CCCC[C@](F)(Sc3nnn[nH]3)[C@@H]21

40
C13H19FN4O2S
H 1.231 1.077 2.130
C 2.708 0.119 -0.558
H -0.479 3.286 1.661
S 0.082 -2.537 -0.071
H 0.943 2.475 -0.551
H 1.753 3.192 0.828
N -0.119 -1.387 -2.550
C -1.453 0.144 0.995
C 0.626 1.424 1.289
H -1.551 -0.351 1.960
H 2.702 -1.898 0.224
H 3.470 1.524 0.860
C -0.584 2.215 1.832
C -4.227 -1.901 -0.283
C 0.816 -1.067 0.787
C 2.822 1.547 -0.021
H -0.676 2.063 2.907
O -3.297 -1.261 0.603
H -1.911 2.055 0.126
C -2.370 -0.519 0.007
H -4.736 -1.161 -0.894
N 1.612 -2.036 -3.557
C 1.514 2.238 0.353
H -3.701 -2.602 -0.926
N 1.656 -2.591 -2.322
H 2.767 -0.648 1.451
H -4.926 -2.421 0.360
N 0.547 -1.307 -3.702
H 2.041 0.086 -1.422
C 2.309 -0.920 0.498
C 0.569 -2.171 -1.703
C 0.014 0.199 0.558
H -2.738 1.797 1.666
H 0.025 0.405 -0.515
H -0.989 -0.892 -2.369
H 3.686 -0.176 -0.938
H 3.336 2.159 -0.764
F 0.668 -1.442 2.120
O -2.332 -0.350 -1.196
C -1.806 1.633 1.128

Structure: COC(=O)[C@@H]1CC[C@@H]2CCCC[C@](F)(Sc3nnn[nH]3)[C@H]21

39
C11H20N2O5S
C 1.718 0.721 -1.758
C -0.425 0.159 -0.768
H 1.354 -1.659 1.392
H 1.039 -3.964 3.524
H 2.426 1.616 0.120
C -1.913 0.495 -0.742
O -1.417 -1.878 3.477
H -0.140 1.750 -2.196
C -0.608 -1.881 0.539
H 0.956 0.560 2.414
H 2.366 -0.136 0.136
H -0.769 0.425 2.090
H 2.019 2.827 -2.037
H 3.496 1.869 -2.157
H -1.642 -1.652 0.820
O -2.774 -0.263 -1.114
H 2.648 1.140 -4.192
H -3.583 3.132 0.015
C 0.331 -1.348 1.612
H -0.070 0.147 -2.922
C 0.208 0.726 -2.042
N -0.215 -1.282 -0.735
H -0.588 -4.185 3.174
C -3.546 2.117 -0.361
H 0.108 1.858 0.401
N 0.248 -3.652 2.981
H -0.772 -1.697 -1.472
O 0.971 -1.556 4.115
C 0.223 0.173 1.706
H -3.913 2.069 -1.382
S -0.022 -2.042 3.209
H 2.150 -0.207 -2.136
C 1.849 0.753 -0.218
O 2.250 1.929 -3.819
H -0.508 -2.961 0.454
C 0.416 0.815 0.336
H -4.136 1.452 0.263
C 2.431 1.889 -2.412
O -2.163 1.740 -0.315

Structure: COC(=O)[C@@]12C[C@@H](CO)C[C@@H]1C[C@@H](S(N)(=O)=O)CN2